# Calculated conformers (gas phase, atoms numbered as in the SMILES, hydrogens last, ±0.1 kcal/mol)

## CC(=O)NCOC(=O)[C@H](N)S(C)(=O)=O

conformer	shape	ΔE (kcal/mol)
1	C1-C2-N4-C5 -24°; C2-N4-C5-O6 -64°; N4-C5-O6-C7 -60°; C5-O6-C7-O8 -9°; O6-C7-C9-N10 38°	0.00
2	C1-C2-N4-C5 177°; C2-N4-C5-O6 -89°; N4-C5-O6-C7 -168°; C5-O6-C7-O8 -4°; O6-C7-C9-N10 22°	1.03
3	C1-C2-N4-C5 175°; C2-N4-C5-O6 -90°; N4-C5-O6-C7 -69°; C5-O6-C7-O8 7°; O6-C7-C9-N10 -152°	1.13
4	C1-C2-N4-C5 -13°; C2-N4-C5-O6 -77°; N4-C5-O6-C7 -73°; C5-O6-C7-O8 3°; O6-C7-C9-N10 -137°	1.54
5	C1-C2-N4-C5 -13°; C2-N4-C5-O6 -73°; N4-C5-O6-C7 175°; C5-O6-C7-O8 7°; O6-C7-C9-N10 -140°	1.67

## CC(=O)O[C@H](N)C(=O)OCC#N

conformer	shape	ΔE (kcal/mol)
1	C1-C2-O4-C5 -178°; C2-O4-C5-N6 178°; O4-C5-N6-H17 65°; O4-C5-C7-O8 41°; C5-C7-O9-C10 -178°	0.00
2	C1-C2-O4-C5 -179°; C2-O4-C5-N6 177°; O4-C5-N6-H17 -57°; O4-C5-C7-O8 43°; C5-C7-O9-C10 -179°	0.18
3	C1-C2-O4-C5 -179°; C2-O4-C5-N6 178°; O4-C5-N6-H17 65°; O4-C5-C7-O8 44°; C5-C7-O9-C10 -177°	0.72
4	C1-C2-O4-C5 -180°; C2-O4-C5-N6 176°; O4-C5-N6-H17 -54°; O4-C5-C7-O8 -144°; C5-C7-O9-C10 -180°	1.54
5	C1-C2-O4-C5 179°; C2-O4-C5-N6 177°; O4-C5-N6-H17 -57°; O4-C5-C7-O8 -145°; C5-C7-O9-C10 178°	1.64

## CC(=O)O[C@H](N)C(=O)OCC(C)C

conformer	shape	ΔE (kcal/mol)
1	C1-C2-O4-C5 -177°; C2-O4-C5-N6 177°; O4-C5-N6-H18 -59°; O4-C5-C7-O8 44°; C5-C7-O9-C10 179°	0.00
2	C1-C2-O4-C5 -177°; C2-O4-C5-N6 180°; O4-C5-N6-H18 -57°; O4-C5-C7-O8 38°; C5-C7-O9-C10 -175°	0.64

## CC(=O)O[C@H](N)C(=O)OCC(F)(F)F

conformer	shape	ΔE (kcal/mol)
1	C1-C2-O4-C5 -178°; C2-O4-C5-N6 177°; O4-C5-N6-H19 65°; O4-C5-C7-O8 42°; C5-C7-O9-C10 -179°	0.00
2	C1-C2-O4-C5 -179°; C2-O4-C5-N6 177°; O4-C5-N6-H19 65°; O4-C5-C7-O8 41°; C5-C7-O9-C10 -179°	0.02
3	C1-C2-O4-C5 -178°; C2-O4-C5-N6 179°; O4-C5-N6-H19 64°; O4-C5-C7-O8 40°; C5-C7-O9-C10 -176°	0.10
4	C1-C2-O4-C5 -178°; C2-O4-C5-N6 176°; O4-C5-N6-H19 66°; O4-C5-C7-O8 -145°; C5-C7-O9-C10 -179°	0.82
5	C1-C2-O4-C5 178°; C2-O4-C5-N6 72°; O4-C5-N6-H19 57°; O4-C5-C7-O8 -42°; C5-C7-O9-C10 -177°	0.87